Isomers (computed, isolated molecules, 298.15 K):

C11H12N2O2 (±0.7 kcal/mol):

| isomer | relative enthalpy (kcal/mol) |
| --- | --- |
| C[C@H]1C(=O)NC(=O)[C@@H]1c1ccc(N)cc1 | 0.0 |
| N[C@H]1C(=O)NC(=O)[C@@H]1Cc1ccccc1 | 4.6 |
| Cc1ccc([C@H]2C(=O)NC(=O)[C@@H]2N)cc1 | 4.8 |
| NC(=O)[C@H]1CC[C@@H](c2ccncc2)C1=O | 16.2 |
| CC[C@H](Nc1ccc(C#N)cc1)C(=O)O | 19.0 |

C7H9N (±0.18 kcal/mol):

| isomer | relative enthalpy (kcal/mol) |
| --- | --- |
| C#CC/N=C/C1CC1 | 0.0 |
| C#CC/N=C\C1CC1 | 2.3 |

C8H7NO (±0.2 kcal/mol):

| isomer | relative enthalpy (kcal/mol) |
| --- | --- |
| C=C/C=C(\C#N)C(=O)C=C | 0.0 |
| C=C/C=C(/C#N)C(=O)C=C | 2.8 |

C13H18ClF2N3O5 (±0.3 kcal/mol):

| isomer | relative enthalpy (kcal/mol) |
| --- | --- |
| CO[C@]1(C(=O)Cl)[C@H](C#N)[C@@](O)(F)[C@H](NO)C[C@H](C)[C@]1(F)NC(C)=O | 0.0 |
| CO[C@]1(C(=O)Cl)[C@H](C#N)[C@](O)(F)[C@H](NO)C[C@@H](C)[C@@]1(F)NC(C)=O | 2.7 |
| CO[C@]1(C(=O)Cl)[C@H](C#N)[C@@](O)(F)[C@H](NO)C[C@H](C)[C@@]1(F)NC(C)=O | 3.1 |
| CO[C@]1(C(=O)Cl)[C@H](C#N)[C@](O)(F)[C@H](NO)C[C@H](C)[C@]1(F)NC(C)=O | 3.9 |

C12H11F3O3 (±0.8 kcal/mol):

| isomer | relative enthalpy (kcal/mol) |
| --- | --- |
| O=C(O)C[C@H](O)/C=C/c1ccc(C(F)(F)F)cc1 | 0.0 |
| COC(=O)[C@H](O)/C=C/c1ccc(C(F)(F)F)cc1 | 12.7 |
| CC(=O)O/C=C/[C@H](O)c1ccc(C(F)(F)F)cc1 | 13.0 |
| O=C(O)C/C=C\OCc1ccc(C(F)(F)F)cc1 | 13.1 |
| O=C(CCc1ccccc1)C(=O)COC(F)(F)F | 16.8 |
| COc1ccc(CC(=O)C(=O)CC(F)(F)F)cc1 | 21.4 |
| COC(=O)CO/C=C\c1ccc(C(F)(F)F)cc1 | 23.5 |
| CC(=O)O/C=C\OCc1ccc(C(F)(F)F)cc1 | 24.2 |
| COCC(=O)C(=O)Cc1ccc(C(F)(F)F)cc1 | 27.5 |
| COc1ccc(/C=C/[C@H](C=O)OC(F)(F)F)cc1 | 36.8 |
| COc1ccc([C@H](C=O)/C=C\OC(F)(F)F)cc1 | 38.1 |
| C=C[C@H](O/C=C\Oc1ccccc1)OC(F)(F)F | 54.2 |

C13H17NOS2 (±0.7 kcal/mol):

| isomer | relative enthalpy (kcal/mol) |
| --- | --- |
| O=C(Nc1ccsc1)[C@H]1CS[C@@H]2CCCC[C@H]21 | 0.0 |
| CC(C)(C)c1ccc2c(c1S)S[C@H](C=O)NC2 | 24.6 |
| CC[C@]1(/C(=N/O)SC)CSc2cc(C)ccc21 | 43.5 |